Calculated conformers (gas phase, atoms numbered as in the SMILES, hydrogens last, ±0.4 kJ/mol)

CO[C@H]1[C@@]2(N[C@H](O)c3cccnn3)N[C@H]2S[C@@]1(SC)[N+](=O)[O-]

conformer: shape | ΔE (kJ/mol)
1: C1-O2-C3-C4 117°; C3-C4-N5-C6 68°; C4-N5-C6-O7 -71°; N5-C6-O7-H29 -126°; N5-C6-C8-C9 -51°; hydrogen bond O7-H···N13 1.93 Å; hydrogen bond N14-H···O2 2.15 Å | 0.0
2: C1-O2-C3-C4 92°; C3-C4-N5-C6 65°; C4-N5-C6-O7 -72°; N5-C6-O7-H29 -128°; N5-C6-C8-C9 -50°; hydrogen bond O7-H···N13 1.93 Å; hydrogen bond N14-H···O2 2.15 Å | 0.3
3: C1-O2-C3-C4 87°; C3-C4-N5-C6 73°; C4-N5-C6-O7 48°; N5-C6-O7-H29 20°; N5-C6-C8-C9 149°; hydrogen bond O7-H···N14 2.15 Å; hydrogen bond N14-H···O2 2.16 Å | 9.0
4: C1-O2-C3-C4 151°; C3-C4-N5-C6 86°; C4-N5-C6-O7 -66°; N5-C6-O7-H29 56°; N5-C6-C8-C9 -150°; hydrogen bond O7-H···O2 1.94 Å; hydrogen bond N14-H···O22 2.02 Å | 16.6
5: C1-O2-C3-C4 150°; C3-C4-N5-C6 71°; C4-N5-C6-O7 -172°; N5-C6-O7-H29 -96°; N5-C6-C8-C9 -89°; hydrogen bond O7-H···N13 2.04 Å; hydrogen bond N14-H···O22 2.03 Å | 22.0

C1CN[C@H]2[C@@H](C1)[C@H]1CCC[C@H]12

1: differs in other angles | 0.0
2: differs in other angles | 6.7
3: differs in other angles | 7.4
4: differs in other angles | 10.4

C1CN[C@H]2[C@@H](C1)[C@H]1CCC[C@@H]12

1: C11 on C4 axial; C7 on C5 axial | 0.0
2: differs in other angles | 14.3

C1CN[C@H]2[C@@H](C1)[C@@H]1CCC[C@H]12

1: C11 on C4 axial; C7 on C5 axial | 0.0
2: C11 on C4 axial; C7 on C5 axial | 5.5
3: differs in other angles | 15.4
4: differs in other angles | 19.6

CN1NCCC[C@](CN)(N(C)C)[C@H]1S(=O)(=O)[C@H]1CCC[C@@H]2CC[C@H]21

1: C6-C7-C8-N9 38°; C7-C8-N9-H37 35°; C6-C7-N10-C11 171°; C7-C13-S14-O15 166°; C13-S14-C17-C18 173°; S14 on C17 axial; C22 on C21 equatorial; C23 on C24 equatorial; hydrogen bond N9-H···O16 2.04 Å | 0.0
2: C6-C7-C8-N9 -168°; C7-C8-N9-H37 66°; C6-C7-N10-C11 -28°; C7-C13-S14-O15 165°; C13-S14-C17-C18 173°; S14 on C17 axial; C22 on C21 equatorial; C23 on C24 equatorial; hydrogen bond N3-H···O15 2.18 Å | 11.8
3: C6-C7-C8-N9 -43°; C7-C8-N9-H37 -158°; C6-C7-N10-C11 -47°; C7-C13-S14-O15 -46°; C13-S14-C17-C18 57° | 13.2
4: C6-C7-C8-N9 45°; C7-C8-N9-H37 -175°; C6-C7-N10-C11 165°; C7-C13-S14-O15 -60°; C13-S14-C17-C18 146°; hydrogen bond N9-H···O16 2.14 Å | 20.5
5: C6-C7-C8-N9 67°; C7-C8-N9-H37 72°; C6-C7-N10-C11 -48°; C7-C13-S14-O15 -51°; C13-S14-C17-C18 56°; hydrogen bond N9-H···O16 2.12 Å | 30.7

CN1NCCC[C@](CN)(N(C)C)[C@@H]1S(=O)(=O)[C@H]1CCC[C@H]2CC[C@H]21

1: C6-C7-C8-N9 67°; C7-C8-N9-H37 -73°; C6-C7-N10-C11 24°; C7-C13-S14-O15 69°; C13-S14-C17-C18 115°; S14 on C17 equatorial; C22 on C21 axial; C23 on C24 axial | 0.0
2: C6-C7-C8-N9 61°; C7-C8-N9-H37 -86°; C6-C7-N10-C11 39°; C7-C13-S14-O15 84°; C13-S14-C17-C18 150°; S14 on C17 equatorial; C22 on C21 axial; C23 on C24 axial | 4.9
3: C6-C7-C8-N9 56°; C7-C8-N9-H37 -85°; C6-C7-N10-C11 110°; C7-C13-S14-O15 147°; C13-S14-C17-C18 62°; S14 on C17 equatorial; C22 on C21 axial; C23 on C24 axial | 12.0
4: C6-C7-C8-N9 -178°; C7-C8-N9-H37 72°; C6-C7-N10-C11 -46°; C7-C13-S14-O15 165°; C13-S14-C17-C18 84°; S14 on C17 equatorial; C22 on C21 axial; C23 on C24 axial | 13.6
5: C6-C7-C8-N9 64°; C7-C8-N9-H37 163°; C6-C7-N10-C11 -60°; C7-C13-S14-O15 -85°; C13-S14-C17-C18 173°; S14 on C17 equatorial; C22 on C21 axial; C23 on C24 axial | 21.8